Bonds broken and formed (calculated, isolated molecules, 298.15 K, bond dissociation enthalpies in kcal/mol, ±0.5 kcal/mol)

FC(F)(F)N1CCCO1 + CCl -> C + FC(F)(F)N1OCCC1Cl: ΔH -2.3 kcal/mol
  broken: H-C in FC(F)(F)N1CCCO1 95.9, C-Cl in CCl 83.6
  formed: H-C in C 104.7, C-Cl in FC(F)(F)N1OCCC1Cl 77.1